Calculated electron affinities of radicals (isolated molecules, 298.15 K, ±0.5 kcal/mol):

radical: anion, electron affinity (kcal/mol)
CN(CC(C)(C)C)C(=O)[CH]C#N: CN(CC(C)(C)C)C(=O)[CH-]C#N, 60.5
CN(CC(C)(C)C)C(=O)[CH]C(=O)O: CN(CC(C)(C)C)C(=O)[CH-]C(=O)O, 66.8
CN(CC(C)(C)C)C(=O)CC([O])=O: CN(CC(C)(C)C)C(=O)CC(=O)[O-], 89.0
CN(CC(C)(C)C)C(=O)[CH]C(C)(C)C: CN(CC(C)(C)C)C(=O)[CH-]C(C)(C)C, 38.4
CN(CC(C)(C)C)C(=O)[CH]C=O: CN(CC(C)(C)C)C(=O)[CH-]C=O, 62.0
CN(CC(C)(C)C)C(=O)[CH]CN: CN(CC(C)(C)C)C(=O)[CH-]CN, 40.3
CN(CC(C)(C)C)C(=O)CC[NH]: CN(CC(C)(C)C)C(=O)CC[NH-], 25.8
CN(CC(C)(C)C)C(=O)[CH]CO: CN(CC(C)(C)C)C(=O)[CH-]CO, 43.3
CN(CC(C)(C)C)C(=O)CC[O]: CN(CC(C)(C)C)C(=O)CC[O-], 54.9
CN(CC(C)(C)C)C(=O)[CH]Cl: CN(CC(C)(C)C)C(=O)[CH-]Cl, 42.2
CN(CC(C)(C)C)C(=O)[CH]F: CN(CC(C)(C)C)C(=O)[CH-]F, 35.9
CN(CC(C)(C)C)C(=O)[CH]O: CN(CC(C)(C)C)C(=O)[CH-]O, 26.2
CN(CC(C)(C)C)C(=O)C[O]: CN(CC(C)(C)C)C(=O)C[O-], 56.1
CN(CC(C)(C)C)C(=O)[CH]c1ccc(Cl)cc1: CN(CC(C)(C)C)C(=O)[CH-]c1ccc(Cl)cc1, 48.1
CN(CC(F)(F)F)C(=O)[CH]Br: CN(CC(F)(F)F)C(=O)[CH-]Br, 50.3